Computed geometry (gas phase, Å, at the energy minimum)

**C=C[C@H](CC#N)C[C@H](C=C)Cc1ccccc1, C16H19N**

36
C=C[C@H](CC#N)C[C@H](C=C)Cc1ccccc1 C16H19N
C -2.983 0.433 -2.177
C -1.911 0.939 -1.570
C -1.825 1.231 -0.102
C -1.739 2.755 0.093
C -1.705 3.133 1.506
N -1.684 3.407 2.629
C -0.611 0.550 0.533
C -0.560 -0.972 0.356
C -1.780 -1.622 0.945
C -1.814 -2.401 2.026
C 0.752 -1.529 0.922
C 1.959 -1.008 0.190
C 2.801 -0.059 0.766
C 3.892 0.448 0.065
C 4.154 0.010 -1.227
C 3.324 -0.941 -1.812
C 2.237 -1.445 -1.107
H -2.993 0.246 -3.241
H -3.880 0.193 -1.621
H -1.022 1.165 -2.153
H -2.741 0.884 0.381
H -0.838 3.140 -0.387
H -2.595 3.243 -0.373
H 0.293 0.984 0.092
H -0.589 0.780 1.602
H -0.570 -1.179 -0.721
H -2.713 -1.416 0.431
H -2.749 -2.811 2.382
H -0.924 -2.652 2.585
H 0.830 -1.273 1.981
H 0.726 -2.619 0.855
H 2.600 0.287 1.772
H 4.534 1.183 0.530
H 5.001 0.402 -1.773
H 3.526 -1.293 -2.814
H 1.598 -2.190 -1.566

Rotational constants (GHz): 0.551, 0.286, 0.262

**C=C[C@@H](CC#N)C[C@H](C=C)Cc1ccccc1, C16H19N**

36
C=C[C@@H](CC#N)C[C@H](C=C)Cc1ccccc1 C16H19N
C 2.664 3.676 -2.044
C 1.569 2.930 -2.164
C 0.902 2.221 -1.024
C -0.495 2.810 -0.758
C -0.438 4.232 -0.422
N -0.377 5.353 -0.146
C 0.803 0.722 -1.321
C 0.160 -0.130 -0.221
C 0.835 0.092 1.097
C 0.214 0.436 2.223
C 0.218 -1.616 -0.627
C -0.611 -2.495 0.266
C -0.043 -3.180 1.339
C -0.830 -3.951 2.188
C -2.201 -4.046 1.975
C -2.779 -3.368 0.907
C -1.987 -2.600 0.061
H 3.140 3.819 -1.083
H 3.105 4.171 -2.896
H 1.103 2.814 -3.138
H 1.501 2.368 -0.123
H -1.129 2.686 -1.639
H -0.973 2.291 0.071
H 0.245 0.577 -2.251
H 1.814 0.349 -1.507
H -0.896 0.136 -0.117
H 1.913 -0.055 1.107
H 0.754 0.574 3.148
H -0.860 0.577 2.250
H -0.135 -1.705 -1.657
H 1.261 -1.944 -0.617
H 1.023 -3.106 1.512
H -0.373 -4.476 3.015
H -2.813 -4.644 2.634
H -3.843 -3.441 0.731
H -2.441 -2.078 -0.773

Rotational constants (GHz): 1.042, 0.197, 0.189

**C=C[C@H](CC#N)C[C@H](C=C)N(C)C, C11H18N2**

31
C=C[C@H](CC#N)C[C@H](C=C)N(C)C C11H18N2
C -2.962 -0.402 2.416
C -1.665 -0.103 2.370
C -0.746 -0.517 1.260
C 0.383 -1.418 1.792
C 1.306 -0.692 2.665
N 2.021 -0.082 3.339
C -0.206 0.718 0.535
C 0.838 0.411 -0.534
C 1.253 1.631 -1.321
C 0.793 2.871 -1.167
N 0.407 -0.711 -1.383
C 1.495 -1.272 -2.164
C -0.717 -0.381 -2.243
H -3.586 -0.077 3.235
H -3.431 -0.981 1.630
H -1.219 0.480 3.171
H -1.302 -1.129 0.549
H 0.943 -1.830 0.953
H -0.040 -2.251 2.354
H 0.244 1.397 1.264
H -1.055 1.250 0.101
H 1.739 0.052 -0.024
H 2.010 1.457 -2.079
H 1.166 3.678 -1.782
H 0.049 3.126 -0.426
H 2.337 -1.501 -1.510
H 1.851 -0.608 -2.965
H 1.160 -2.198 -2.628
H -1.552 -0.012 -1.650
H -0.472 0.379 -2.997
H -1.041 -1.284 -2.758

Rotational constants (GHz): 0.930, 0.526, 0.486

**C=C[C@H](CC#N)C[C@@H](C=C)N(C)C, C11H18N2**

31
C=C[C@H](CC#N)C[C@@H](C=C)N(C)C C11H18N2
C -1.427 -0.183 -2.747
C -0.146 -0.378 -2.441
C 0.639 0.490 -1.504
C 1.874 1.041 -2.236
C 2.629 1.969 -1.394
N 3.195 2.698 -0.697
C 1.053 -0.286 -0.254
C -0.132 -0.683 0.627
C 0.354 -1.441 1.833
C -0.072 -2.659 2.166
N -0.964 0.486 0.944
C -0.310 1.473 1.788
C -2.238 0.092 1.517
H -1.981 0.641 -2.318
H -1.952 -0.845 -3.421
H 0.386 -1.223 -2.871
H 0.010 1.327 -1.198
H 1.574 1.564 -3.143
H 2.538 0.225 -2.530
H 1.578 -1.200 -0.546
H 1.764 0.306 0.328
H -0.777 -1.350 0.047
H 1.095 -0.950 2.456
H -0.808 -3.177 1.564
H 0.304 -3.172 3.040
H 0.626 1.804 1.341
H -0.103 1.108 2.803
H -0.962 2.342 1.874
H -2.140 -0.383 2.503
H -2.867 0.974 1.623
H -2.737 -0.609 0.848

Rotational constants (GHz): 0.933, 0.527, 0.454

**C=C[C@H](CC#N)C[C@@H](C=C)OC(C)=O, C11H15NO2**

29
C=C[C@H](CC#N)C[C@@H](C=C)OC(C)=O C11H15NO2
C -1.755 1.124 -1.851
C -0.721 1.692 -1.233
C -0.439 1.550 0.233
C -0.379 2.926 0.918
C 0.713 3.752 0.400
N 1.589 4.373 -0.029
C 0.855 0.772 0.483
C 0.794 -0.659 -0.015
C 2.074 -1.397 0.214
C 2.720 -2.047 -0.751
O -0.266 -1.300 0.741
C -0.875 -2.342 0.136
C -1.875 -2.976 1.057
O -0.634 -2.703 -0.985
H -2.467 0.515 -1.308
H -1.911 1.242 -2.913
H -0.014 2.287 -1.803
H -1.264 1.005 0.695
H -1.316 3.462 0.766
H -0.232 2.804 1.991
H 1.077 0.763 1.553
H 1.690 1.269 -0.016
H 0.526 -0.695 -1.070
H 2.463 -1.380 1.226
H 3.650 -2.562 -0.558
H 2.323 -2.084 -1.756
H -2.467 -3.696 0.505
H -1.344 -3.479 1.863
H -2.513 -2.217 1.504

Rotational constants (GHz): 1.006, 0.403, 0.348

**C=C[C@H](CC#N)C[C@H](C=C)SC, C10H15NS**

27
C=C[C@H](CC#N)C[C@H](C=C)SC C10H15NS
C 2.642 1.334 -2.547
C 1.903 1.672 -1.492
C 1.361 0.750 -0.438
C 1.820 -0.703 -0.586
C 1.178 -1.400 -1.702
N 0.642 -1.946 -2.569
C -0.167 0.881 -0.398
C -0.888 -0.034 0.592
C -2.357 0.234 0.584
C -3.281 -0.696 0.346
S -0.203 0.230 2.261
C -1.061 -1.084 3.141
H 2.934 0.313 -2.755
H 2.970 2.084 -3.251
H 1.632 2.714 -1.360
H 1.753 1.084 0.527
H 1.587 -1.247 0.329
H 2.900 -0.745 -0.723
H -0.569 0.667 -1.391
H -0.419 1.919 -0.169
H -0.718 -1.080 0.326
H -2.650 1.257 0.798
H -4.334 -0.455 0.345
H -3.001 -1.719 0.132
H -0.787 -2.058 2.740
H -0.747 -1.024 4.180
H -2.139 -0.950 3.079

Rotational constants (GHz): 1.164, 0.489, 0.443